Computed isomers (isolated molecules, 298.15 K)

C13H17N3O8 (±0.3 kcal/mol):

isomer: enthalpy above the lowest of these (kcal/mol)
CCO[C@@H]1C[C@@H](C(=O)OC(=O)O)CO[C@@]1(Cc1ncno1)C(N)=O: 0.0
CCO[C@@H]1C[C@H](C(=O)OC(=O)O)CO[C@@]1(Cc1ncno1)C(N)=O: 3.7
CCO[C@@H]1C[C@H](C(=O)OC(=O)O)CO[C@]1(Cc1ncno1)C(N)=O: 5.8

C20H26NOP (±1 kcal/mol):

C[C@@H]1[C@H](NC(=O)c2cccc3ccccc23)CCC[C@@H]1P(C)C: 0.0
CP(C)/C(=N/[C@H]1CC[C@H](CO)CC1)c1ccc2ccccc2c1: 24.6

C4H7BO4 (±0.19 kcal/mol):

O=C/C=C/OCB(O)O: 0.0
O=C/C=C\OCB(O)O: 3.7

C12H22N2O2 (±0.3 kcal/mol):

ONC[C@@H]1NCO[C@@H]2CC[C@H]3CCC[C@H]3[C@@H]12: 0.0
ONC[C@@H]1NCO[C@@H]2CC[C@H]3CCC[C@@H]3[C@@H]12: 0.2
ONC[C@@H]1NCO[C@@H]2CC[C@@H]3CCC[C@@H]3[C@H]12: 5.7
ONC[C@@H]1NCO[C@@H]2CC[C@H]3CCC[C@@H]3[C@H]12: 10.0

C8H17O3P (±0.2 kcal/mol):

CC(C)(C)C/C=C/CP(=O)(O)O: 0.0
CC(C)(C)C/C=C\CP(=O)(O)O: 0.9

C15H29N3O5 (±0.3 kcal/mol):

CN[C@@](O)(/C=N/O)C[C@@H]1C[C@@H](O)[C@@H](C(C)(C)C)C[C@@H](C(=O)O)N1: 0.0
CN[C@@](O)(/C=N/O)C[C@@H]1C[C@@H](O)[C@H](C(C)(C)C)C[C@@H](C(=O)O)N1: 1.2
CN[C@@](O)(/C=N/O)C[C@H]1C[C@@H](O)[C@@H](C(C)(C)C)C[C@H](C(=O)O)N1: 1.3
CN[C@@](O)(/C=N/O)C[C@@H]1C[C@@H](O)[C@H](C(C)(C)C)C[C@H](C(=O)O)N1: 4.1